## Calculated enthalpies of homolysis (isolated molecules, 298.15 K, ±0.03 eV)

### OCCc1cc(-c2ccc(C(F)(F)F)cc2)on1

bond	radicals formed	enthalpy of homolysis (eV)
C-C	[CH2]O + [CH2]c1cc(-c2ccc(C(F)(F)F)cc2)on1	3.463
C-H	OC[CH]c1cc(-c2ccc(C(F)(F)F)cc2)on1 + [H]	4.008
C-O	[OH] + [CH2]Cc1cc(-c2ccc(C(F)(F)F)cc2)on1	4.171
C-H	O[CH]Cc1cc(-c2ccc(C(F)(F)F)cc2)on1 + [H]	4.186
O-H	[O]CCc1cc(-c2ccc(C(F)(F)F)cc2)on1 + [H]	4.608
C-C	OCCc1cc(-c2cc[c]cc2)on1 + F[C](F)F	4.777
C-C	[CH2]CO + FC(F)(F)c1ccc(-c2c[c]no2)cc1	4.842
C-H	OCCc1cc(-c2[c]cc(C(F)(F)F)cc2)on1 + [H]	4.923
C-H	OCCc1cc(-c2c[c]c(C(F)(F)F)cc2)on1 + [H]	4.963
C-F	OCCc1cc(-c2ccc([C](F)F)cc2)on1 + [F]	5.073
C-H	OCCc1[c]c(-c2ccc(C(F)(F)F)cc2)on1 + [H]	5.247
C-C	OCCc1c[c]on1 + FC(F)(F)c1cc[c]cc1	5.473

### OCCc1cc(-c2ccc(Cl)cc2)no1

bond	radicals formed	enthalpy of homolysis (eV)
C-C	[CH2]O + [CH2]c1cc(-c2ccc(Cl)cc2)no1	3.258
C-H	OC[CH]c1cc(-c2ccc(Cl)cc2)no1 + [H]	3.873
C-H	O[CH]Cc1cc(-c2ccc(Cl)cc2)no1 + [H]	4.129
C-O	[OH] + [CH2]Cc1cc(-c2ccc(Cl)cc2)no1	4.143
C-Cl	OCCc1cc(-c2cc[c]cc2)no1 + [Cl]	4.209
O-H	[O]CCc1cc(-c2ccc(Cl)cc2)no1 + [H]	4.602
C-H	OCCc1cc(-c2[c]cc(Cl)cc2)no1 + [H]	4.890
C-C	[CH2]CO + Clc1ccc(-c2c[c]on2)cc1	4.891
C-H	OCCc1cc(-c2c[c]c(Cl)cc2)no1 + [H]	4.975
C-H	OCCc1[c]c(-c2ccc(Cl)cc2)no1 + [H]	5.240
C-C	OCCc1c[c]no1 + Clc1cc[c]cc1	5.374

### OCc1cc(-c2ccccc2)no1

bond	radicals formed	enthalpy of homolysis (eV)
C-O	[OH] + [CH2]c1cc(-c2ccccc2)no1	3.435
C-H	O[CH]c1cc(-c2ccccc2)no1 + [H]	3.615
O-H	[O]Cc1cc(-c2ccccc2)no1 + [H]	4.566
C-C	[CH2]O + [c]1cc(-c2ccccc2)no1	4.596
C-H	OCc1cc(-c2[c]cccc2)no1 + [H]	4.854
C-H	OCc1cc(-c2c[c]ccc2)no1 + [H]	4.875
C-H	OCc1cc(-c2cc[c]cc2)no1 + [H]	4.882
C-H	OCc1[c]c(-c2ccccc2)no1 + [H]	5.238
C-C	OCc1c[c]no1 + [c]1ccccc1	5.326

### OCc1cc(-c2ccncc2)no1

bond	radicals formed	enthalpy of homolysis (eV)
C-O	[OH] + [CH2]c1cc(-c2ccncc2)no1	3.451
C-H	O[CH]c1cc(-c2ccncc2)no1 + [H]	3.623
O-H	[O]Cc1cc(-c2ccncc2)no1 + [H]	4.586
C-C	[CH2]O + [c]1cc(-c2ccncc2)no1	4.629
C-H	OCc1cc(-c2c[c]ncc2)no1 + [H]	4.669
C-H	OCc1cc(-c2[c]cncc2)no1 + [H]	4.919
C-H	OCc1[c]c(-c2ccncc2)no1 + [H]	5.247
C-C	OCc1c[c]no1 + [c]1ccncc1	5.297